A distorted molecule, computed positions (Å) and forces (eV/Å, ±0.009). Atoms in the order of the SMILES, hydrogens last

C=CCC[SiH2]CN

Energy above the relaxed shape: 5.596 eV

20
positions, forces
C 1.288 0.629 -2.107 6.212 21.832 -7.868
C 1.101 -0.420 -1.722 -5.816 -18.780 5.347
C -0.316 -0.951 -1.276 0.200 4.991 3.106
C -0.213 -1.580 0.222 -3.124 -3.866 -5.126
Si 0.447 -0.546 1.410 0.560 2.897 4.179
C -0.349 1.198 1.459 5.637 -1.670 -6.834
N -1.630 1.196 1.505 -9.718 -4.503 3.380
H 0.741 1.596 -2.195 -1.035 -1.412 0.783
H 2.294 1.133 -2.540 -1.403 -2.231 0.881
H 1.775 -1.238 -1.919 0.550 -0.151 0.531
H -0.773 -1.610 -1.915 -0.568 -1.818 -1.642
H -1.119 0.064 -1.302 2.329 -2.803 0.390
H -1.356 -1.954 0.428 3.036 0.527 -0.130
H 0.548 -2.471 0.044 -1.829 1.256 0.686
H 1.903 -0.410 1.246 0.133 -0.007 0.092
H 0.083 -1.099 2.821 0.484 0.190 -0.922
H 0.111 1.865 1.994 3.120 3.491 3.670
H -0.103 1.668 0.339 0.033 -1.272 2.077
H -2.126 0.696 2.338 1.754 0.459 -1.755
H -2.244 1.931 1.466 -0.556 2.871 -0.847